**Conformers of C#Cc1cc(N(C)C)nc(CO)n1, calculated (isolated molecules, atoms numbered as in the SMILES, hydrogens last, ±0.004 eV)**

conformer	shape	relative energy (eV)
1	C4-C5-N6-C7 -172°; N9-C10-C11-O12 -2°; C10-C11-O12-H24 2°; hydrogen bond O12-H···N9 2.00 Å	0.000
2	C4-C5-N6-C7 8°; N9-C10-C11-O12 -57°; C10-C11-O12-H24 180°	0.228
3	C4-C5-N6-C7 -8°; N9-C10-C11-O12 -62°; C10-C11-O12-H24 178°	0.230